Computed conformers (gas phase, atoms numbered as in the SMILES, hydrogens last, ±0.1 kcal/mol):

**C=C(/C=C\C(C)C)C(N)=O**

conformer	shape	energy above the lowest (kcal/mol)
1	C1-C2-C3-C4 -55°; C3-C4-C5-C6 -126°; C1-C2-C8-N9 168°; C2-C8-N9-H22 -173°	0.00
2	C1-C2-C3-C4 -110°; C3-C4-C5-C6 -126°; C1-C2-C8-N9 -174°; C2-C8-N9-H22 178°	0.43
3	C1-C2-C3-C4 157°; C3-C4-C5-C6 -127°; C1-C2-C8-N9 -49°; C2-C8-N9-H22 -179°	1.01

**CS[C@H]1CCC[C@H]1Cl**

conformer	shape	energy above the lowest (kcal/mol)
1	C1-S2-C3-C4 -179°	0.00
2	C1-S2-C3-C4 73°	0.59
3	C1-S2-C3-C4 -38°	1.03
4	C1-S2-C3-C4 -63°	2.76

**COC(=O)[C@H]1CO[C@H](C(C)=O)C1**

conformer	shape	energy above the lowest (kcal/mol)
1	C1-O2-C3-O4 1°; O2-C3-C5-C6 72°; O7-C8-C9-C10 29°	0.00
2	C1-O2-C3-O4 0°; O2-C3-C5-C6 122°; O7-C8-C9-C10 18°	0.13
3	C1-O2-C3-O4 -1°; O2-C3-C5-C6 118°; O7-C8-C9-C10 29°	0.13
4	C1-O2-C3-O4 0°; O2-C3-C5-C6 125°; O7-C8-C9-C10 25°	0.14
5	C1-O2-C3-O4 0°; O2-C3-C5-C6 -149°; O7-C8-C9-C10 -23°	0.92